## Calculated conformers of CO[C@@]1(C#N)C[C@H](OCNN[Si](C)(C)C)Cc2ncnnc21 (isolated molecules, atoms numbered as in the SMILES, hydrogens last, ±0.1 kcal/mol)

conformer: shape | relative energy (kcal/mol)
- 1: C1-O2-C3-C4 55°; C6-C7-O8-C9 163°; C7-O8-C9-N10 177°; O8-C9-N10-N11 -67°; C9-N10-N11-Si12 85° | 0.00
- 2: C1-O2-C3-C4 -59°; C6-C7-O8-C9 84°; C7-O8-C9-N10 106°; O8-C9-N10-N11 -58°; C9-N10-N11-Si12 -139° | 0.50
- 3: C1-O2-C3-C4 57°; C6-C7-O8-C9 174°; C7-O8-C9-N10 -54°; O8-C9-N10-N11 106°; C9-N10-N11-Si12 -152° | 0.66
- 4: C1-O2-C3-C4 55°; C6-C7-O8-C9 -89°; C7-O8-C9-N10 68°; O8-C9-N10-N11 54°; C9-N10-N11-Si12 107° | 2.83
- 5: C1-O2-C3-C4 54°; C6-C7-O8-C9 169°; C7-O8-C9-N10 -171°; O8-C9-N10-N11 178°; C9-N10-N11-Si12 125° | 3.43